Conformers, calculated (gas phase, atoms numbered as in the SMILES, hydrogens last, ±0.1 kcal/mol)

C=C[C@@](C)(Cl)[C@@H]1COC[C@@H](C(F)F)C1:

conformer: shape | relative energy (kcal/mol)
1: C1-C2-C3-C4 -117°; C2-C3-C6-C7 -59°; C9-C10-C11-F12 176°; C3 on C6 equatorial; C11 on C10 axial | 0.00
2: C1-C2-C3-C4 5°; C2-C3-C6-C7 -175°; C9-C10-C11-F12 177°; C3 on C6 equatorial; C11 on C10 axial | 0.46
3: C1-C2-C3-C4 17°; C2-C3-C6-C7 -53°; C9-C10-C11-F12 176°; C3 on C6 equatorial; C11 on C10 axial | 0.63
4: C1-C2-C3-C4 18°; C2-C3-C6-C7 -54°; C9-C10-C11-F12 71°; C3 on C6 equatorial; C11 on C10 axial | 2.61
5: C1-C2-C3-C4 5°; C2-C3-C6-C7 -175°; C9-C10-C11-F12 70°; C3 on C6 equatorial; C11 on C10 axial | 2.75

C=C[C@@](C)(Cl)[C@@H]1COC[C@H](C(F)F)C1:

1: C1-C2-C3-C4 -117°; C2-C3-C6-C7 -59°; C9-C10-C11-F12 177°; C3 on C6 equatorial; C11 on C10 equatorial | 0.00
2: C1-C2-C3-C4 6°; C2-C3-C6-C7 -174°; C9-C10-C11-F12 60°; C3 on C6 equatorial; C11 on C10 equatorial | 0.50
3: C1-C2-C3-C4 11°; C2-C3-C6-C7 67°; C9-C10-C11-F12 58°; C3 on C6 equatorial; C11 on C10 equatorial | 0.68
4: C1-C2-C3-C4 -122°; C2-C3-C6-C7 64°; C9-C10-C11-F12 59°; C3 on C6 equatorial; C11 on C10 equatorial | 0.85
5: C1-C2-C3-C4 139°; C2-C3-C6-C7 -168°; C9-C10-C11-F12 177°; C3 on C6 equatorial; C11 on C10 equatorial | 2.12

C=C[C@@](C)(Cl)[C@H]1COC[C@@H](C(F)F)C1:

1: C1-C2-C3-C4 5°; C2-C3-C6-C7 62°; C9-C10-C11-F12 60°; C3 on C6 equatorial; C11 on C10 equatorial | 0.00
2: C1-C2-C3-C4 -119°; C2-C3-C6-C7 175°; C9-C10-C11-F12 59°; C3 on C6 equatorial; C11 on C10 equatorial | 0.14
3: C1-C2-C3-C4 -120°; C2-C3-C6-C7 -58°; C9-C10-C11-F12 60°; C3 on C6 equatorial; C11 on C10 equatorial | 0.81
4: C1-C2-C3-C4 138°; C2-C3-C6-C7 69°; C9-C10-C11-F12 -59°; C3 on C6 equatorial; C11 on C10 equatorial | 1.53
5: C1-C2-C3-C4 8°; C2-C3-C6-C7 55°; C9-C10-C11-F12 -65° | 3.45

C=C[C@@](C)(N)S(=O)(=O)c1cc(OC)c(C(=O)O)cc1C(=O)O:

1: C1-C2-C3-C4 30°; C2-C3-N5-H29 174°; C2-C3-S6-O7 62°; C3-S6-C9-C10 89°; C10-C11-O12-C13 0° | 0.00
2: C1-C2-C3-C4 -123°; C2-C3-N5-H29 64°; C2-C3-S6-O7 168°; C3-S6-C9-C10 -85°; C10-C11-O12-C13 -1° | 0.37
3: C1-C2-C3-C4 19°; C2-C3-N5-H29 60°; C2-C3-S6-O7 -55°; C3-S6-C9-C10 -89°; C10-C11-O12-C13 -1°; hydrogen bond N5-H···O21 2.25 Å | 0.60
4: C1-C2-C3-C4 -113°; C2-C3-N5-H29 59°; C2-C3-S6-O7 174°; C3-S6-C9-C10 86°; C10-C11-O12-C13 1° | 0.98
5: C1-C2-C3-C4 10°; C2-C3-N5-H29 54°; C2-C3-S6-O7 -177°; C3-S6-C9-C10 -80°; C10-C11-O12-C13 0° | 1.22

C=C[C@@](C)(NC(C)=O)c1c(F)cc(Cl)c([N+](=O)[O-])c1S(N)(=O)=O:

1: C1-C2-C3-C4 85°; C2-C3-N5-C6 177°; C3-N5-C6-C7 -172°; C2-C3-C9-C10 127°; C13-C15-N16-O17 71°; hydrogen bond N5-H···O23 1.97 Å; hydrogen bond N21-H···O18 2.09 Å | 0.00
2: C1-C2-C3-C4 94°; C2-C3-N5-C6 175°; C3-N5-C6-C7 -176°; C2-C3-C9-C10 116°; C13-C15-N16-O17 104°; hydrogen bond N5-H···O22 2.06 Å; hydrogen bond N21-H···O17 2.07 Å | 2.54
3: C1-C2-C3-C4 99°; C2-C3-N5-C6 -180°; C3-N5-C6-C7 17°; C2-C3-C9-C10 102°; C13-C15-N16-O17 110°; hydrogen bond N5-H···O22 2.03 Å; hydrogen bond N21-H···O8 1.91 Å; hydrogen bond N21-H···O17 2.17 Å | 2.82
4: C1-C2-C3-C4 -1°; C2-C3-N5-C6 68°; C3-N5-C6-C7 174°; C2-C3-C9-C10 -146°; C13-C15-N16-O17 119°; hydrogen bond N21-H···O17 2.27 Å | 2.91
5: C1-C2-C3-C4 92°; C2-C3-N5-C6 168°; C3-N5-C6-C7 14°; C2-C3-C9-C10 110°; C13-C15-N16-O17 107°; hydrogen bond N5-H···O22 2.12 Å; hydrogen bond N21-H···O17 2.15 Å; hydrogen bond N21-H···O8 1.95 Å | 3.68

C=C[C@@](C)(c1nc[nH]n1)N(c1conn1)[C@@H](C1CSC1)P(C)C:

1: C1-C2-C3-C4 0°; C2-C3-C5-N6 55°; C2-C3-N10-C11 -158°; C3-N10-C11-C12 113°; C3-N10-C16-C17 92° | 0.00
2: C1-C2-C3-C4 11°; C2-C3-C5-N6 -162°; C2-C3-N10-C11 -31°; C3-N10-C11-C12 121°; C3-N10-C16-C17 92° | 1.92
3: C1-C2-C3-C4 83°; C2-C3-C5-N6 -152°; C2-C3-N10-C11 -45°; C3-N10-C11-C12 -19°; C3-N10-C16-C17 126° | 2.18
4: C1-C2-C3-C4 -123°; C2-C3-C5-N6 79°; C2-C3-N10-C11 -158°; C3-N10-C11-C12 148°; C3-N10-C16-C17 -69° | 2.88
5: C1-C2-C3-C4 3°; C2-C3-C5-N6 34°; C2-C3-N10-C11 53°; C3-N10-C11-C12 101°; C3-N10-C16-C17 109° | 3.21